Computed geometry (gas phase, Å, at the energy minimum):

30
C12H16N2
C 0.2992 3.2046 -1.8707
C 1.9974 -2.2510 1.7240
C -2.1343 0.0165 -0.3014
H -1.1366 2.1729 1.0229
H 0.9211 3.9965 -2.2629
H 0.2835 3.9837 0.1296
H 0.0944 -3.1657 1.3076
C -1.3171 1.1534 -0.8545
N -0.8136 -0.2393 3.1363
H 2.4763 -3.2288 1.7796
H -0.9522 -1.5983 -1.1110
C -0.1533 2.1902 -2.7091
H -1.3091 0.3905 -2.8612
H 3.2112 -1.4488 0.2776
C -0.0820 -1.0917 0.7635
C -1.3104 -1.2631 -0.1354
H 0.5506 -0.3112 0.3332
H -2.9735 -0.1955 -0.9654
C -0.4849 -0.6129 2.0916
H 0.1138 2.1945 -3.7565
C -0.9546 1.1740 -2.2025
H 0.9950 -2.6983 -0.1295
H 1.7311 -1.9770 2.7455
C -0.0591 3.1969 -0.5279
C 0.7289 -2.3838 0.8830
H -2.5536 0.3042 0.6639
H -1.9413 -2.0564 0.2699
H 2.6486 -0.3421 1.3331
N 2.9857 -1.2911 1.2508
C -0.8614 2.1770 -0.0244

Structure: N#C[C@@H](CCN)CCc1ccccc1

20
C6H9F3N2
H -0.2880 -0.4635 2.6925
H 1.4200 -2.1231 2.0346
H -1.0665 1.0028 0.8867
H 1.8832 0.0012 -0.4297
C -0.7855 -0.0274 0.6636
H -0.0534 -1.1593 -1.0087
C 1.1193 0.6019 -0.9213
N 0.7096 -1.8374 1.3746
C 1.1480 1.9405 -0.3301
C -0.2267 -0.1141 -0.7552
F -2.3822 -0.3051 -1.6791
N 1.1749 2.9811 0.1721
H 1.0531 0.1724 1.7648
C -1.2386 0.3859 -1.7604
F -1.5399 1.6764 -1.5890
H 1.3870 0.6747 -1.9738
H -0.0340 -2.5211 1.4433
F -0.7889 0.2509 -3.0168
C 0.2029 -0.5084 1.7159
H -1.6944 -0.6284 0.7160

Structure: N#CC[C@@H](CCN)C(F)(F)F

25
C8H14ClNO
H 1.6364 2.3161 3.0827
H -1.5144 -1.1163 -2.7690
H 2.7102 1.0775 2.2912
C 1.0696 0.5169 0.1426
C 0.4008 -0.9822 -1.7625
C 1.7039 1.4136 2.4953
H -2.5590 -0.6850 0.0510
H -0.3950 -1.0467 0.2324
H -3.2511 0.7528 -0.6199
H 1.4003 1.2695 -0.5755
C 0.6715 1.1769 1.4344
H 0.7734 -0.2211 -2.4528
O -1.0859 1.6479 -1.4640
H -0.0952 1.9352 1.3418
H 1.9120 -0.1562 0.3263
C 0.6463 0.3600 2.6950
H -0.1302 0.5521 3.4192
H 1.2285 -1.6515 -1.5227
H -0.2903 -2.2429 -3.3758
H 0.9546 -0.6736 2.6219
N -2.4400 0.2301 -0.3417
Cl -1.3699 -3.0579 -1.4652
C -0.0658 -0.2901 -0.4825
C -1.2306 0.6284 -0.8132
C -0.6800 -1.7538 -2.4889

Structure: NC(=O)[C@@H](CCCl)CC1CC1

28
C11H14ClNO
H -3.9195 0.0154 2.5331
C 3.2747 0.4591 -2.0071
C -1.8739 -0.3212 1.9213
H 0.8205 -0.3383 2.0426
H -0.7598 1.0727 0.7249
H -1.4632 0.0383 2.8657
N -1.7254 0.3842 -1.4621
Cl -3.2083 2.0564 1.6345
H 3.6624 2.1866 -0.7915
H 3.9685 0.7481 -2.7838
H 2.6869 -1.3601 -2.9825
H -3.6973 -0.0711 0.7783
C 2.5547 -0.7253 -2.1175
C -1.4521 -0.5432 -0.5146
C 1.4817 -0.2947 0.0084
C 2.2099 0.8912 0.1099
O -1.6638 -1.7325 -0.6800
C 3.1015 1.2676 -0.8884
H -1.9856 -1.4059 1.9911
H -2.0310 0.0688 -2.3652
H 0.3308 -1.7415 1.0900
C -0.8927 -0.0090 0.7948
C -3.2544 0.2641 1.7125
H -1.4782 1.3462 -1.3332
C 1.6642 -1.0994 -1.1163
H 1.0979 -2.0173 -1.2067
C 0.4704 -0.6604 1.0601
H 2.0813 1.5211 0.9818

Structure: NC(=O)[C@@H](CCCl)Cc1ccccc1